**Reaction enthalpies from bond strengths (calculated, gas phase, 298.15 K, bond dissociation enthalpies in kJ/mol, machine-learned potential, ±2 kJ/mol)**

CC(=O)OCCO + BrBr (bromine) → CC(=O)OC(Br)CO + Br (hydrogen bromide): ΔH -50 kJ/mol
  broken: C-H in CC(=O)OCCO 415, Br-Br in BrBr (bromine) 192
  formed: C-Br in CC(=O)OC(Br)CO 292, H-Br in Br (hydrogen bromide) 365

O=C1OCCC1CCO + C (methane) → CC1CC(CCO)C(=O)O1 + [H][H] (hydrogen): ΔH 36 kJ/mol
  broken: C-H in O=C1OCCC1CCO 409, C-H in C (methane) 438
  formed: C-C in CC1CC(CCO)C(=O)O1 376, H-H in [H][H] (hydrogen) 435